Enthalpies of isomers (calculated, isolated molecules, 298.15 K):

C10H17F3N2OS (±0.3 kcal/mol)

isomer: relative enthalpy (kcal/mol)
- C[C@@]1(N)OC[C@@]2(F)CC[C@H](N)C[C@]2(C(F)F)S1: 0.0
- C[C@@]1(N)OC[C@]2(F)CC[C@@H](N)C[C@@]2(C(F)F)S1: 0.3
- C[C@@]1(N)OC[C@@]2(F)CC[C@H](N)C[C@@]2(C(F)F)S1: 1.7
- C[C@@]1(N)OC[C@@]2(F)CC[C@@H](N)C[C@@]2(C(F)F)S1: 2.5

C5H9F3S (±0.4 kcal/mol)

- CC(C)(CS)C(F)(F)F: 0.0
- C[C@@H](S)CCC(F)(F)F: 0.3
- C[C@@H](CS)CC(F)(F)F: 1.4
- CC(C)(S)CC(F)(F)F: 1.5
- C[C@@H](CCS)C(F)(F)F: 1.8
- FC(F)(F)CCCCS: 2.5
- CSC[C@@H](C)C(F)(F)F: 3.4
- CSCCCC(F)(F)F: 3.8
- CS[C@@H](C)CC(F)(F)F: 4.1
- CCCSCC(F)(F)F: 6.5

C8H11N (±0.19 kcal/mol)

- C#CCC(=C)/C=C/CN: 0.0
- C#CCC(=C)/C=C\CN: 3.7

C16H17NO (±0.3 kcal/mol)

- C=C[C@@H](O/C=C\C1CCC1)c1ccc(C#N)cc1: 0.0
- C=C[C@@H](O/C=C/C1CCC1)c1ccc(C#N)cc1: 0.3

C6H6FNO (±0.4 kcal/mol)

- N#CCC(=O)/C=C/CF: 0.0
- N#CC/C=C/[C@@H](F)C=O: 5.3
- N#C[C@@H](C=O)/C=C/CF: 7.9
- C=CO[C@@H](C#N)/C=C\F: 26.2

C15H13F3 (±0.3 kcal/mol)

- C=C[C@H]1C=C[C@@H](c2ccc(C(F)(F)F)cc2)C=C1: 0.0
- C=C[C@H]1C=C[C@H](c2ccc(C(F)(F)F)cc2)C=C1: 0.0

C4H8FN (±0.16 kcal/mol)

- CC/N=C/CF: 0.0
- CC/N=C\CF: 3.4

C13H15F3N4OS (±0.3 kcal/mol)

- Cc1ccnc(OC(F)(F)F)c1/C=C(S)\N=C/[C@@H]1C[C@@H]1NN: 0.0
- Cc1ccnc(OC(F)(F)F)c1/C=C(S)/N=C/[C@@H]1C[C@@H]1NN: 0.7
- Cc1ccnc(OC(F)(F)F)c1/C=C(S)/N=C/[C@@H]1C[C@H]1NN: 2.5
- Cc1ccnc(OC(F)(F)F)c1/C=C(S)/N=C\[C@@H]1C[C@H]1NN: 3.6